# Calculated conformers of CC(=O)OC[C@H](CC=O)c1ccco1 (isolated molecules, atoms numbered as in the SMILES, hydrogens last, ±0.4 kJ/mol)

conformer: shape | ΔE (kJ/mol)
1: C1-C2-O4-C5 175°; C2-O4-C5-C6 -81°; O4-C5-C6-C7 -57°; C5-C6-C7-C8 83°; C6-C7-C8-O9 13° | 0.0
2: C1-C2-O4-C5 -177°; C2-O4-C5-C6 91°; O4-C5-C6-C7 -74°; C5-C6-C7-C8 81°; C6-C7-C8-O9 13° | 2.2
3: C1-C2-O4-C5 -174°; C2-O4-C5-C6 99°; O4-C5-C6-C7 59°; C5-C6-C7-C8 70°; C6-C7-C8-O9 4° | 3.0
4: C1-C2-O4-C5 -179°; C2-O4-C5-C6 76°; O4-C5-C6-C7 178°; C5-C6-C7-C8 176°; C6-C7-C8-O9 135° | 5.1
5: C1-C2-O4-C5 -179°; C2-O4-C5-C6 -80°; O4-C5-C6-C7 -57°; C5-C6-C7-C8 173°; C6-C7-C8-O9 135° | 5.8